Geometry and vibrations (computed, gas phase, Å, at the energy minimum)

CC(=O)Oc1cccc(C#N)c1Br, C9H6BrNO2:

19
CC(=O)Oc1cccc(C#N)c1Br
C 2.364 0.813 -0.550
H -3.521 1.792 -0.597
C 1.785 -1.052 0.863
H 3.106 1.388 -1.083
H -3.817 0.379 0.407
N 2.571 -3.118 2.213
C 0.076 0.455 0.091
H -4.117 0.283 -1.345
H 0.707 2.061 -1.148
C 2.200 -2.200 1.613
Br -0.860 -1.653 1.743
C 1.029 1.193 -0.591
C 2.744 -0.307 0.174
O -1.234 0.886 0.091
H 3.777 -0.617 0.219
C -3.481 0.706 -0.576
C -2.077 0.239 -0.782
O -1.692 -0.576 -1.567
C 0.440 -0.671 0.822

Vibrational wavenumbers, cm⁻¹: 44, 56, 61, 98, 119, 122, 173, 216, 272, 287, 352, 410, 423, 509, 515, 550, 582, 588, 602, 693, 726, 767, 808, 887, 935, 977, 995, 1037, 1060, 1070, 1122, 1184, 1232, 1255, 1288, 1305, 1410, 1464, 1480, 1486, 1497, 1620, 1634, 1836, 2284, 3067, 3144, 3186, 3203, 3213, 3223
Zero-point energy: 81.6 kcal/mol
Entropy at 298.15 K (vibrations below 60 cm^-1 counted as 60): 472.3 J/(mol K)
Rotational constants (GHz): 0.874, 0.548, 0.366

CN(C/C=C/P(C)C)c1ccnnc1, C10H16N3P:

30
CN(C/C=C/P(C)C)c1ccnnc1
H 2.822 -0.678 0.196
C 0.977 0.679 1.553
C 0.113 2.639 2.590
H -0.316 1.543 -3.105
C -2.533 -1.406 -2.352
H 1.706 -1.682 -1.830
H -1.750 1.361 -2.078
H -0.630 -0.358 -0.363
N 1.142 -0.671 1.425
H -1.875 1.155 -3.837
N 1.488 2.922 0.794
C 1.154 -1.257 -0.998
H -0.758 -1.382 2.024
H 0.536 -2.581 1.939
H -2.484 -2.461 -2.086
H -2.936 -0.841 -1.510
H -0.372 0.662 3.255
H 2.177 -2.243 0.590
H 2.209 1.280 -0.142
P -0.862 -0.809 -2.836
C 0.306 -1.555 2.208
H -0.487 3.127 3.347
N 0.741 3.465 1.759
C 1.601 1.608 0.689
C 0.180 1.253 2.541
H 0.496 -1.429 3.275
H -3.209 -1.302 -3.200
C -0.082 -0.795 -1.198
C -1.241 0.985 -2.967
C 1.886 -1.227 0.317

Vibrational wavenumbers, cm⁻¹: 23, 29, 43, 88, 90, 124, 160, 174, 195, 198, 215, 254, 267, 290, 312, 331, 398, 406, 448, 521, 544, 615, 669, 691, 723, 745, 758, 769, 832, 834, 842, 890, 901, 934, 938, 968, 980, 984, 1003, 1012, 1052, 1062, 1127, 1148, 1152, 1215, 1221, 1260, 1309, 1315, 1318, 1331, 1331, 1387, 1410, 1441, 1462, 1466, 1467, 1476, 1481, 1493, 1500, 1508, 1533, 1589, 1629, 1678, 3009, 3024, 3027, 3036, 3072, 3074, 3099, 3112, 3114, 3128, 3130, 3138, 3145, 3184, 3201, 3221
Zero-point energy: 156.2 kcal/mol
Entropy at 298.15 K (vibrations below 60 cm^-1 counted as 60): 523.4 J/(mol K)
Rotational constants (GHz): 0.861, 0.368, 0.313

COCOCOCCF, C5H11FO3:

20
COCOCOCCF
F 1.047 -2.094 -0.342
H -0.619 -3.026 -0.965
O -1.348 -0.600 -0.802
C -1.105 -1.398 0.341
H 0.204 2.277 -1.567
O -0.622 1.418 0.116
H -2.050 -1.782 0.743
C 2.089 1.342 0.907
H 2.351 0.379 0.463
H 2.986 1.835 1.267
H -0.601 -0.817 1.115
H 1.404 1.179 1.738
H -2.502 0.775 0.218
C 0.487 1.601 -0.759
H -1.954 1.185 -1.440
H 0.790 0.627 -1.156
O 1.513 2.201 -0.064
C -0.234 -2.550 -0.065
H -0.162 -3.279 0.742
C -1.672 0.728 -0.489

Vibrational wavenumbers, cm⁻¹: 24, 32, 56, 116, 151, 181, 222, 253, 310, 358, 387, 478, 546, 672, 863, 898, 968, 981, 1053, 1086, 1108, 1132, 1145, 1171, 1185, 1199, 1227, 1256, 1273, 1306, 1322, 1335, 1405, 1432, 1448, 1456, 1485, 1498, 1503, 1506, 1522, 1522, 1543, 3008, 3012, 3022, 3031, 3066, 3077, 3082, 3089, 3095, 3128, 3151
Zero-point energy: 106.3 kcal/mol
Entropy at 298.15 K (vibrations below 60 cm^-1 counted as 60): 426.0 J/(mol K)
Rotational constants (GHz): 2.075, 1.090, 0.799

CC(=O)O/C=C/C=C/C=C\N, C8H11NO2:

22
CC(=O)O/C=C/C=C/C=C\N
H -3.304 1.786 3.709
C 1.231 -1.159 -1.091
O -1.390 3.584 2.074
C -3.383 2.534 2.923
C 2.780 -2.476 -2.505
C 0.901 -0.008 -0.468
H -0.993 -0.672 0.385
N 2.064 -3.665 -2.521
C -0.311 0.166 0.297
H 1.574 0.840 -0.536
H 1.083 -3.588 -2.311
C 2.441 -1.347 -1.853
C -0.623 1.319 0.895
H 0.542 -1.994 -0.998
H -0.024 2.216 0.872
H 3.137 -0.520 -1.900
H 3.723 -2.522 -3.033
H -4.177 2.221 2.248
C -2.089 2.614 2.176
H 2.227 -4.242 -3.327
H -3.612 3.503 3.350
O -1.799 1.410 1.612

Vibrational wavenumbers, cm⁻¹: 28, 56, 57, 78, 90, 140, 151, 220, 241, 290, 297, 372, 377, 490, 510, 535, 598, 609, 655, 674, 761, 826, 870, 928, 929, 952, 998, 1008, 1033, 1071, 1115, 1140, 1172, 1209, 1260, 1264, 1314, 1314, 1335, 1339, 1410, 1456, 1480, 1487, 1643, 1658, 1697, 1706, 1815, 3068, 3134, 3142, 3148, 3171, 3182, 3185, 3202, 3229, 3580, 3685
Zero-point energy: 112.1 kcal/mol
Entropy at 298.15 K (vibrations below 60 cm^-1 counted as 60): 471.0 J/(mol K)
Rotational constants (GHz): 5.379, 0.274, 0.261

CC(=O)O/C=C/C=C\C=C\N, C8H11NO2:

22
CC(=O)O/C=C/C=C\C=C\N
H -0.895 1.472 -4.590
H 0.248 -2.453 0.482
O 0.170 -1.406 -4.172
C 0.089 -1.138 2.101
C 0.145 -1.417 0.781
H 0.858 1.596 -4.567
C -0.052 0.165 2.707
H 0.064 0.577 -5.796
H 0.152 -1.973 2.790
H -0.589 1.515 5.609
O 0.069 0.167 -2.552
C 0.131 -0.806 -1.573
C -0.092 0.324 4.042
N -0.137 1.537 4.712
C 0.027 0.923 -4.769
C 0.080 -0.444 -0.289
H -0.012 0.608 -0.055
H 0.220 -1.819 -1.934
C 0.098 -0.253 -3.846
H -0.020 -0.541 4.690
H -0.120 1.042 2.072
H -0.434 2.323 4.157

Vibrational wavenumbers, cm⁻¹: 27, 57, 65, 89, 104, 140, 156, 190, 241, 293, 299, 370, 414, 472, 506, 526, 598, 603, 625, 690, 772, 839, 849, 922, 933, 961, 994, 1010, 1031, 1071, 1101, 1142, 1180, 1226, 1265, 1266, 1288, 1321, 1345, 1350, 1410, 1466, 1480, 1487, 1629, 1660, 1700, 1711, 1814, 3067, 3142, 3147, 3159, 3171, 3174, 3185, 3189, 3228, 3572, 3682
Zero-point energy: 112.1 kcal/mol
Entropy at 298.15 K (vibrations below 60 cm^-1 counted as 60): 469.7 J/(mol K)
Rotational constants (GHz): 3.563, 0.301, 0.278

CO[C@@]1(C)C[C@@]1(CO)C(=O)Oc1cccc(C(=O)O)c1, C14H16O6:

36
CO[C@@]1(C)C[C@@]1(CO)C(=O)Oc1cccc(C(=O)O)c1
O 0.755 0.055 0.621
H 2.906 -4.431 -0.998
H 4.721 -1.341 -3.629
C 1.520 -3.493 0.363
H 1.239 -4.413 0.855
H -3.639 1.930 2.406
H -0.596 3.139 2.303
C -0.717 1.906 0.458
C -0.542 2.118 1.952
C 0.946 -2.291 0.764
H -3.722 -0.322 0.880
H 0.171 1.478 2.446
O -1.907 2.752 -1.490
H -2.317 -0.437 -0.202
C 3.805 -2.385 -2.393
C -0.995 3.074 -0.461
O 0.008 0.656 -1.420
O 4.323 -3.399 -2.786
H -2.566 -1.651 1.074
O -1.883 0.120 1.757
O 4.079 -1.178 -2.927
H -0.048 3.432 -0.879
C 2.449 -3.510 -0.667
H 0.220 -2.244 1.564
C -1.791 1.481 1.471
C -3.102 2.223 1.505
H -1.494 2.039 -1.989
H -2.945 3.298 1.537
H 2.523 -0.184 -1.384
C 1.318 -1.118 0.127
C -2.669 -0.600 0.820
H -1.434 3.893 0.103
C 2.248 -1.106 -0.898
C 2.810 -2.318 -1.293
C 0.038 0.827 -0.223
H -3.713 2.002 0.632

Vibrational wavenumbers, cm⁻¹: 18, 30, 47, 54, 70, 96, 109, 116, 132, 154, 158, 176, 215, 220, 248, 289, 310, 324, 346, 374, 404, 431, 433, 444, 495, 506, 525, 531, 548, 585, 609, 631, 643, 694, 701, 750, 766, 799, 827, 837, 882, 923, 928, 934, 946, 952, 966, 1005, 1006, 1019, 1071, 1085, 1090, 1102, 1110, 1113, 1122, 1173, 1183, 1188, 1210, 1213, 1254, 1258, 1278, 1310, 1342, 1364, 1383, 1389, 1396, 1425, 1445, 1470, 1477, 1483, 1493, 1498, 1514, 1518, 1523, 1526, 1639, 1655, 1759, 1800, 3015, 3020, 3052, 3088, 3118, 3132, 3142, 3146, 3150, 3195, 3208, 3219, 3242, 3252, 3779, 3782
Zero-point energy: 179.6 kcal/mol
Entropy at 298.15 K (vibrations below 60 cm^-1 counted as 60): 600.0 J/(mol K)
Rotational constants (GHz): 0.720, 0.182, 0.158